Computed conformers of C/C=C/C=N/CC (gas phase, atoms numbered as in the SMILES, hydrogens last, machine-learned potential, ±0.1 kcal/mol)

{"conformer": "1", "shape": "C2-C3-C4-N5 179°; C4-N5-C6-C7 -119°", "relative_energy_kcal_per_mol": 0.00}
{"conformer": "2", "shape": "C2-C3-C4-N5 -180°; C4-N5-C6-C7 179°", "relative_energy_kcal_per_mol": 1.83}
{"conformer": "3", "shape": "C2-C3-C4-N5 1°; C4-N5-C6-C7 118°", "relative_energy_kcal_per_mol": 2.72}
{"conformer": "4", "shape": "C2-C3-C4-N5 -1°; C4-N5-C6-C7 -179°", "relative_energy_kcal_per_mol": 4.66}